Distorted molecules: calculated positions (Å) and forces (eV/Å, ±0.009); atoms in the order of the SMILES, hydrogens last

C=C[C@@H]1CCC=C[C@@H]1C(F)(F)F

Energy above the relaxed shape: 1.309 eV

C1: at (-0.531, 2.403, -1.321); force (-0.005, -0.043, -0.037)
C2: at (-0.287, 1.135, -0.995); force (-0.016, 0.034, 0.044)
C3: at (0.275, 0.719, 0.334); force (0.038, 0.876, 0.304)
C4: at (1.709, 0.192, 0.184); force (-0.031, -0.059, -0.040)
C5: at (1.765, -1.032, -0.726); force (0.734, -0.083, -0.550)
C6: at (0.670, -2.008, -0.416); force (5.401, -0.313, -3.622)
C7: at (-0.218, -1.574, 0.330); force (-9.368, -5.259, 4.033)
C8: at (-0.541, -0.382, 1.031); force (0.973, 2.592, 0.499)
C9: at (-2.010, -0.044, 1.167); force (-0.251, -0.389, -0.217)
F10: at (-2.674, -0.100, 0.009); force (0.038, 0.014, 0.026)
F11: at (-2.618, -0.903, 2.002); force (0.050, 0.068, -0.017)
F12: at (-2.188, 1.183, 1.671); force (0.153, -0.119, -0.024)
H13: at (-0.915, 2.670, -2.295); force (0.009, -0.006, 0.016)
H14: at (-0.360, 3.206, -0.616); force (0.007, 0.019, 0.020)
H15: at (-0.485, 0.350, -1.715); force (-0.011, -0.013, -0.035)
H16: at (0.290, 1.597, 0.983); force (0.068, 0.084, -0.071)
H17: at (2.087, -0.077, 1.173); force (0.008, -0.002, 0.023)
H18: at (2.345, 0.984, -0.208); force (-0.010, -0.004, 0.003)
H19: at (1.688, -0.729, -1.774); force (0.058, 0.026, -0.013)
H20: at (2.733, -1.525, -0.629); force (0.097, 0.062, -0.004)
H21: at (0.731, -2.992, -0.867); force (-0.304, 0.087, 0.223)
H22: at (-1.121, -2.476, 0.567); force (2.355, 2.445, -0.573)
H23: at (-0.193, -0.448, 2.067); force (0.005, -0.015, 0.010)

N#CCNC(=O)[C@@H](N)CO

Energy above the relaxed shape: 0.364 eV

N1: at (0.098, -1.614, 3.731); force (-0.312, 1.968, -0.990)
C2: at (-0.119, -0.594, 3.185); force (0.066, -1.778, 0.773)
C3: at (-0.434, 0.657, 2.458); force (-1.320, 0.653, 1.399)
N4: at (0.131, 0.713, 1.170); force (2.870, 0.521, 0.064)
C5: at (-0.564, 0.446, 0.063); force (1.918, 0.068, -0.903)
O6: at (-1.725, 0.192, 0.072); force (-2.713, -0.504, -0.175)
C7: at (0.249, 0.481, -1.248); force (1.706, -0.248, 0.828)
N8: at (1.691, 0.147, -0.955); force (-0.225, 0.604, -0.740)
C9: at (-0.382, -0.423, -2.263); force (0.475, -1.151, 0.079)
O10: at (-0.334, -1.794, -1.794); force (-2.122, 0.513, 1.475)
H11: at (-1.537, 0.774, 2.351); force (0.707, -0.455, 0.071)
H12: at (-0.145, 1.514, 3.105); force (0.168, -0.527, -0.528)
H13: at (1.167, 0.755, 1.071); force (-1.311, -0.049, -0.110)
H14: at (0.252, 1.507, -1.602); force (-0.142, 0.220, -0.080)
H15: at (2.295, 0.501, -1.724); force (-0.731, -0.481, 0.845)
H16: at (1.821, -0.864, -0.898); force (-0.239, 0.309, -0.173)
H17: at (-1.388, -0.084, -2.445); force (-0.421, -0.111, -0.259)
H18: at (0.216, -0.431, -3.182); force (-0.286, 0.172, 0.172)
H19: at (-1.090, -1.886, -1.107); force (1.910, 0.277, -1.746)